# Conformers (computed, gas phase, atoms numbered as in the SMILES, hydrogens last, from a machine-learned potential, ±0.1 kcal/mol)

## NC[C@H]1CCC=C[C@H]1CC(=O)O

{"conformer": "1", "shape": "H13-N1-C2-C3 -76°; N1-C2-C3-C4 149°; C7-C8-C9-C10 -165°; C8-C9-C10-O11 87°; C9-C10-O12-H27 6°; hydrogen bond O12-H···N1 1.78 Å", "relative_energy_kcal_per_mol": 0.00}
{"conformer": "2", "shape": "H13-N1-C2-C3 -177°; N1-C2-C3-C4 -175°; C7-C8-C9-C10 -61°; C8-C9-C10-O11 -17°; C9-C10-O12-H27 177°", "relative_energy_kcal_per_mol": 1.05}
{"conformer": "3", "shape": "H13-N1-C2-C3 -56°; N1-C2-C3-C4 167°; C7-C8-C9-C10 -152°; C8-C9-C10-O11 29°; C9-C10-O12-H27 -177°; hydrogen bond N1-H···O11 2.17 Å", "relative_energy_kcal_per_mol": 1.13}
{"conformer": "4", "shape": "H13-N1-C2-C3 169°; N1-C2-C3-C4 -53°; C7-C8-C9-C10 -141°; C8-C9-C10-O11 84°; C9-C10-O12-H27 8°; hydrogen bond O12-H···N1 1.76 Å", "relative_energy_kcal_per_mol": 2.16}
{"conformer": "5", "shape": "H13-N1-C2-C3 -62°; N1-C2-C3-C4 70°; C7-C8-C9-C10 -62°; C8-C9-C10-O11 -21°; C9-C10-O12-H27 177°", "relative_energy_kcal_per_mol": 2.19}

## NC[C@H]1CCC=C[C@@H]1CC(=O)O

{"conformer": "1", "shape": "H13-N1-C2-C3 178°; N1-C2-C3-C4 178°; C7-C8-C9-C10 109°; C8-C9-C10-O11 -107°; C9-C10-O12-H27 3°; hydrogen bond O12-H···N1 1.80 Å", "relative_energy_kcal_per_mol": 0.00}
{"conformer": "2", "shape": "H13-N1-C2-C3 -50°; N1-C2-C3-C4 176°; C7-C8-C9-C10 -68°; C8-C9-C10-O11 -79°; C9-C10-O12-H27 -178°", "relative_energy_kcal_per_mol": 0.04}
{"conformer": "3", "shape": "H13-N1-C2-C3 69°; N1-C2-C3-C4 -68°; C7-C8-C9-C10 -66°; C8-C9-C10-O11 -81°; C9-C10-O12-H27 -178°", "relative_energy_kcal_per_mol": 0.13}
{"conformer": "4", "shape": "H13-N1-C2-C3 71°; N1-C2-C3-C4 68°; C7-C8-C9-C10 69°; C8-C9-C10-O11 16°; C9-C10-O12-H27 -178°", "relative_energy_kcal_per_mol": 0.13}
{"conformer": "5", "shape": "H13-N1-C2-C3 169°; N1-C2-C3-C4 58°; C7-C8-C9-C10 64°; C8-C9-C10-O11 14°; C9-C10-O12-H27 -178°", "relative_energy_kcal_per_mol": 0.35}

## C[C@H]([C@H]1CCC[C@H]2SCCC[C@H]12)[C@H](Oc1nnn[nH]1)SC/C=N/O

{"conformer": "1", "shape": "C1-C2-C3-C4 -64°; C1-C2-C13-O14 -49°; C2-C13-O14-C15 -67°; C13-O14-C15-N16 53°; C2-C13-S20-C21 -165°; hydrogen bond N19-H···O24 2.03 Å", "relative_energy_kcal_per_mol": 0.00}
{"conformer": "2", "shape": "C1-C2-C3-C4 -66°; C1-C2-C13-O14 -65°; C2-C13-O14-C15 158°; C13-O14-C15-N16 -91°; C2-C13-S20-C21 55°; hydrogen bond N19-H···N23 1.95 Å", "relative_energy_kcal_per_mol": 1.95}
{"conformer": "3", "shape": "C1-C2-C3-C4 -68°; C1-C2-C13-O14 -56°; C2-C13-O14-C15 129°; C13-O14-C15-N16 1°; C2-C13-S20-C21 -170°", "relative_energy_kcal_per_mol": 2.29}
{"conformer": "4", "shape": "C1-C2-C3-C4 -70°; C1-C2-C13-O14 39°; C2-C13-O14-C15 140°; C13-O14-C15-N16 -5°; C2-C13-S20-C21 -173°", "relative_energy_kcal_per_mol": 2.46}
{"conformer": "5", "shape": "C1-C2-C3-C4 48°; C1-C2-C13-O14 41°; C2-C13-O14-C15 119°; C13-O14-C15-N16 -24°; C2-C13-S20-C21 178°", "relative_energy_kcal_per_mol": 3.21}

## C[C@H]([C@@H]1CCC[C@H]2SCCC[C@H]12)[C@@H](Oc1nnn[nH]1)SC/C=N/O

{"conformer": "1", "shape": "C1-C2-C3-C4 -54°; C1-C2-C13-O14 -67°; C2-C13-O14-C15 -108°; C13-O14-C15-N16 0°; C2-C13-S20-C21 180°", "relative_energy_kcal_per_mol": 0.00}
{"conformer": "2", "shape": "C1-C2-C3-C4 -167°; C1-C2-C13-O14 77°; C2-C13-O14-C15 -160°; C13-O14-C15-N16 8°; C2-C13-S20-C21 118°", "relative_energy_kcal_per_mol": 1.76}
{"conformer": "3", "shape": "C1-C2-C3-C4 -173°; C1-C2-C13-O14 94°; C2-C13-O14-C15 -114°; C13-O14-C15-N16 54°; C2-C13-S20-C21 -175°; hydrogen bond N19-H···N23 2.01 Å", "relative_energy_kcal_per_mol": 4.27}
{"conformer": "4", "shape": "C1-C2-C3-C4 -78°; C1-C2-C13-O14 -97°; C2-C13-O14-C15 52°; C13-O14-C15-N16 -105°; C2-C13-S20-C21 157°", "relative_energy_kcal_per_mol": 4.55}
{"conformer": "5", "shape": "C1-C2-C3-C4 53°; C1-C2-C13-O14 -177°; C2-C13-O14-C15 -138°; C13-O14-C15-N16 -2°; C2-C13-S20-C21 156°", "relative_energy_kcal_per_mol": 6.49}

## O=C(/C=C\F)OCc1ccc([N+](=O)[O-])cc1

{"conformer": "1", "shape": "O1-C2-C3-C4 172°; O1-C2-O6-C7 -3°; C2-O6-C7-C8 -82°; O6-C7-C8-C9 -76°; C10-C11-N12-O13 1°", "relative_energy_kcal_per_mol": 0.00}
{"conformer": "2", "shape": "O1-C2-C3-C4 1°; O1-C2-O6-C7 1°; C2-O6-C7-C8 86°; O6-C7-C8-C9 -95°; C10-C11-N12-O13 -179°", "relative_energy_kcal_per_mol": 0.02}
{"conformer": "3", "shape": "O1-C2-C3-C4 -177°; O1-C2-O6-C7 0°; C2-O6-C7-C8 -180°; O6-C7-C8-C9 170°; C10-C11-N12-O13 180°", "relative_energy_kcal_per_mol": 0.12}
{"conformer": "4", "shape": "O1-C2-C3-C4 -1°; O1-C2-O6-C7 0°; C2-O6-C7-C8 177°; O6-C7-C8-C9 129°; C10-C11-N12-O13 180°", "relative_energy_kcal_per_mol": 0.85}

## CC(C)n1nc(CC(N)=O)c(CN)c1F

{"conformer": "1", "shape": "C1-C2-N4-N5 -66°; N5-C6-C7-C8 -86°; C6-C7-C8-N9 -60°; C7-C8-N9-H25 179°; C6-C11-C12-N13 -79°; hydrogen bond N9-H···N13 2.04 Å", "relative_energy_kcal_per_mol": 0.00}
{"conformer": "2", "shape": "C1-C2-N4-N5 -118°; N5-C6-C7-C8 -86°; C6-C7-C8-N9 -59°; C7-C8-N9-H25 179°; C6-C11-C12-N13 -78°; hydrogen bond N9-H···N13 2.04 Å", "relative_energy_kcal_per_mol": 1.01}
{"conformer": "3", "shape": "C1-C2-N4-N5 -116°; N5-C6-C7-C8 -88°; C6-C7-C8-N9 70°; C7-C8-N9-H25 -17°; C6-C11-C12-N13 -73°", "relative_energy_kcal_per_mol": 1.13}
{"conformer": "4", "shape": "C1-C2-N4-N5 65°; N5-C6-C7-C8 118°; C6-C7-C8-N9 92°; C7-C8-N9-H25 -13°; C6-C11-C12-N13 -46°; hydrogen bond N9-H···N13 2.11 Å", "relative_energy_kcal_per_mol": 1.23}
{"conformer": "5", "shape": "C1-C2-N4-N5 -112°; N5-C6-C7-C8 -90°; C6-C7-C8-N9 71°; C7-C8-N9-H25 -168°; C6-C11-C12-N13 -79°", "relative_energy_kcal_per_mol": 1.46}